Electron affinities of radicals (computed, gas phase, 298.15 K, machine-learned potential, ±2 kJ/mol)

radical: anion | electron affinity (kJ/mol)
CO[C]1CC(O)OC1=O: CO[C-]1CC(O)OC1=O | 139.0